Bond lengths and angles (computed, gas phase, atoms numbered as in the SMILES, hydrogens last)

O=C(O)C[C@@H](O)[C@@H](O)c1ccc([N+](=O)[O-])cc1:

bond: length (Å)
- O1=C2: 1.211
- C2-O3: 1.336
- C2-C4: 1.503
- C4-C5: 1.531
- C5-O6: 1.413
- C5-C7: 1.536
- C7-O8: 1.414
- C7-C9: 1.503
- C9:C10: 1.396
- C10:C11: 1.387
- C11:C12: 1.386
- C12-N13: 1.468
- N13=O14: 1.222
- N13-O15: 1.222
- C12:C16: 1.385
- C16:C17: 1.389
- C17:C9: 1.394

angle: value (degrees)
- O1-C2-O3: 122.5
- O1-C2-C4: 124.0
- O3-C2-C4: 113.4
- C2-C4-C5: 112.6
- C4-C5-O6: 112.1
- C4-C5-C7: 112.9
- O6-C5-C7: 108.9
- C5-C7-O8: 110.3
- C5-C7-C9: 111.9
- O8-C7-C9: 109.0
- C7-C9-C10: 119.1
- C7-C9-C17: 121.3
- C10-C9-C17: 119.5
- C9-C10-C11: 120.8

O=C(O)C[C@@H](O)[C@H](O)c1ccc([N+](=O)[O-])cc1:

bond: length (Å)
- O1=C2: 1.208
- C2-O3: 1.340
- C2-C4: 1.503
- C4-C5: 1.519
- C5-O6: 1.418
- C5-C7: 1.527
- C7-O8: 1.411
- C7-C9: 1.504
- C9:C10: 1.395
- C10:C11: 1.388
- C11:C12: 1.387
- C12-N13: 1.469
- N13=O14: 1.222
- N13-O15: 1.222
- C12:C16: 1.385
- C16:C17: 1.389
- C17:C9: 1.393

angle: value (degrees)
- O1-C2-O3: 122.6
- O1-C2-C4: 125.3
- O3-C2-C4: 112.2
- C2-C4-C5: 111.3
- C4-C5-O6: 111.2
- C4-C5-C7: 113.1
- O6-C5-C7: 105.0
- C5-C7-O8: 108.9
- C5-C7-C9: 111.9
- O8-C7-C9: 108.7
- C7-C9-C10: 120.0
- C7-C9-C17: 120.5
- C10-C9-C17: 119.5
- C9-C10-C11: 120.5